# Calculated geometry (gas phase, Å, at the energy minimum)

30
C12H17N
C 1.411 0.405 1.115
H -1.665 1.805 0.400
H -0.907 1.593 1.964
H -1.503 -0.662 -0.006
C -0.454 1.538 -3.356
C -1.433 -0.255 1.008
C -0.962 -2.567 1.885
H 2.410 0.438 0.677
H 1.897 -0.654 -3.706
C 1.298 0.173 -1.818
H -1.007 -2.993 0.881
C 0.924 -1.038 1.240
H -1.154 2.462 -1.565
H -2.436 -0.298 1.436
H -0.453 -0.722 2.845
C 0.430 1.047 -1.167
C -0.482 -1.125 1.825
C 1.227 0.030 -3.200
C 0.449 1.300 0.329
H 1.503 0.827 2.119
H -1.959 -2.634 2.321
C -0.953 1.189 0.948
C -0.460 1.747 -1.985
H 1.621 -1.606 1.861
H 0.912 -1.522 0.259
H -0.289 -3.184 2.481
H 0.782 2.335 0.452
H -1.146 2.079 -3.990
N 0.368 0.688 -3.979
H 2.033 -0.399 -1.273

Structure: C[C@H]1CC[C@@H](c2ccncc2)CC1